## Conformers, computed (gas phase, atoms numbered as in the SMILES, hydrogens last, machine-learned potential, ±0.4 kJ/mol)

### C1Cc2nnnc(OC[C@]34NCCC[C@H]3CCS4)c2C1

conformer	shape	ΔE (kJ/mol)
1	N6-C7-O8-C9 -1°; C7-O8-C9-C10 178°; O8-C9-C10-N11 63°; C9 on C10 equatorial; S18 on C10 axial; C16 on C15 equatorial	0.00
2	N6-C7-O8-C9 -4°; C7-O8-C9-C10 -176°; O8-C9-C10-N11 -59°; C9 on C10 axial; S18 on C10 equatorial; C16 on C15 axial	3.65
3	N6-C7-O8-C9 4°; C7-O8-C9-C10 94°; O8-C9-C10-N11 -60°; C9 on C10 equatorial; S18 on C10 axial; C16 on C15 equatorial; hydrogen bond N11-H···N6 2.27 Å	4.50
4	N6-C7-O8-C9 8°; C7-O8-C9-C10 93°; O8-C9-C10-N11 -60°; C9 on C10 equatorial; S18 on C10 axial; C16 on C15 equatorial	4.62
5	N6-C7-O8-C9 1°; C7-O8-C9-C10 -107°; O8-C9-C10-N11 180°; C9 on C10 axial; S18 on C10 equatorial; C16 on C15 axial	10.27

### C=C[C@H](N/C=C\C(C)=O)C(N)=O

conformer	shape	ΔE (kJ/mol)
1	C1-C2-C3-N4 -10°; C2-C3-N4-C5 135°; C3-N4-C5-C6 178°; C5-C6-C7-C8 179°; C2-C3-C10-N11 126°; hydrogen bond N4-H···O9 1.88 Å	0.00
2	C1-C2-C3-N4 -8°; C2-C3-N4-C5 142°; C3-N4-C5-C6 175°; C5-C6-C7-C8 -178°; C2-C3-C10-N11 123°; hydrogen bond N4-H···O9 1.87 Å	0.25
3	C1-C2-C3-N4 -15°; C2-C3-N4-C5 -60°; C3-N4-C5-C6 177°; C5-C6-C7-C8 -178°; C2-C3-C10-N11 146°; hydrogen bond N4-H···O9 1.89 Å	4.56
4	C1-C2-C3-N4 -130°; C2-C3-N4-C5 172°; C3-N4-C5-C6 -170°; C5-C6-C7-C8 178°; C2-C3-C10-N11 92°; hydrogen bond N4-H···O9 1.90 Å	8.45
5	C1-C2-C3-N4 -124°; C2-C3-N4-C5 60°; C3-N4-C5-C6 173°; C5-C6-C7-C8 -179°; C2-C3-C10-N11 -49°; hydrogen bond N4-H···O9 1.97 Å	9.41

### OC[C@H]1CC[C@@H]1C1CCC1

conformer	shape	ΔE (kJ/mol)
1	H11-O1-C2-C3 55°; O1-C2-C3-C4 -176°; C5-C6-C7-C8 69°	0.00
2	H11-O1-C2-C3 -59°; O1-C2-C3-C4 70°; C5-C6-C7-C8 74°	1.91
3	H11-O1-C2-C3 61°; O1-C2-C3-C4 66°; C5-C6-C7-C8 75°	3.46
4	H11-O1-C2-C3 60°; O1-C2-C3-C4 -174°; C5-C6-C7-C8 -54°	3.86
5	H11-O1-C2-C3 69°; O1-C2-C3-C4 -54°; C5-C6-C7-C8 -52°	4.22

### COCOC(=N)CC(N)=O

conformer	shape	ΔE (kJ/mol)
1	C1-O2-C3-O4 66°; O2-C3-O4-C5 70°; C3-O4-C5-N6 -11°; O4-C5-C7-C8 169°; C5-C7-C8-N9 13°; hydrogen bond N6-H···O2 2.26 Å; hydrogen bond N9-H···N6 1.96 Å	0.00
2	C1-O2-C3-O4 -73°; O2-C3-O4-C5 -176°; C3-O4-C5-N6 -3°; O4-C5-C7-C8 -74°; C5-C7-C8-N9 46°	2.25
3	C1-O2-C3-O4 -71°; O2-C3-O4-C5 179°; C3-O4-C5-N6 2°; O4-C5-C7-C8 -157°; C5-C7-C8-N9 131°; hydrogen bond N6-H···O10 2.11 Å	6.30
4	C1-O2-C3-O4 -71°; O2-C3-O4-C5 -177°; C3-O4-C5-N6 -2°; O4-C5-C7-C8 158°; C5-C7-C8-N9 -134°; hydrogen bond N6-H···O10 2.09 Å	6.82

### C#C[C@@H]1CC[C@@H](c2ccc([N+](=O)[O-])cc2)CC1

conformer	shape	ΔE (kJ/mol)
1	C5-C6-C7-C8 62°; C9-C10-N11-O12 -179°; C2 on C3 equatorial; C7 on C6 equatorial	0.00
2	C5-C6-C7-C8 -5°; C9-C10-N11-O12 -179°; C2 on C3 axial; C7 on C6 axial	10.33
3	C5-C6-C7-C8 64°; C9-C10-N11-O12 0°; C2 on C3 axial; C7 on C6 axial	17.22
4	C5-C6-C7-C8 -104°; C9-C10-N11-O12 -179°	26.23
5	C5-C6-C7-C8 70°; C9-C10-N11-O12 -180°	28.51

### CN(C)c1cc(CCO)c(Cc2cn[nH]c2)nn1

conformer	shape	ΔE (kJ/mol)
1	C1-N2-C4-C5 -19°; C5-C6-C7-C8 -80°; C6-C7-C8-O9 -171°; C7-C8-O9-H30 89°; C6-C10-C11-C12 -65°	0.00
2	C1-N2-C4-C5 -166°; C5-C6-C7-C8 92°; C6-C7-C8-O9 -63°; C7-C8-O9-H30 64°; C6-C10-C11-C12 -77°	2.59
3	C1-N2-C4-C5 167°; C5-C6-C7-C8 -79°; C6-C7-C8-O9 69°; C7-C8-O9-H30 -174°; C6-C10-C11-C12 -69°	2.95
4	C1-N2-C4-C5 19°; C5-C6-C7-C8 -81°; C6-C7-C8-O9 63°; C7-C8-O9-H30 -76°; C6-C10-C11-C12 -70°	2.96
5	C1-N2-C4-C5 -19°; C5-C6-C7-C8 89°; C6-C7-C8-O9 -67°; C7-C8-O9-H30 171°; C6-C10-C11-C12 -75°	9.15